Computed conformers (isolated molecules, atoms numbered as in the SMILES, hydrogens last, machine-learned potential, ±0.4 kJ/mol)

CO[C@H](NC(=O)c1ccccc1)C1CC1

conformer,shape,ΔE (kJ/mol)
1,C1-O2-C3-N4 -69°; O2-C3-N4-C5 101°; C3-N4-C5-O6 0°; N4-C5-C7-C8 158°; O2-C3-C13-C14 -34°,0.0
2,C1-O2-C3-N4 -69°; O2-C3-N4-C5 103°; C3-N4-C5-O6 1°; N4-C5-C7-C8 26°; O2-C3-C13-C14 -32°,0.1
3,C1-O2-C3-N4 -67°; O2-C3-N4-C5 102°; C3-N4-C5-O6 1°; N4-C5-C7-C8 157°; O2-C3-C13-C14 -157°,3.0
4,C1-O2-C3-N4 -71°; O2-C3-N4-C5 114°; C3-N4-C5-O6 8°; N4-C5-C7-C8 25°; O2-C3-C13-C14 164°,5.8

CNc1coc([N+](=O)[O-])c1O[C@H](C)O

conformer,shape,ΔE (kJ/mol)
1,C1-N2-C3-C4 -17°; O5-C6-N7-O8 179°; C6-C10-O11-C12 -53°; C10-O11-C12-C13 -122°; O11-C12-O14-H24 -71°; hydrogen bond O14-H···O8 1.99 Å,0.0
2,C1-N2-C3-C4 -15°; O5-C6-N7-O8 -177°; C6-C10-O11-C12 -93°; C10-O11-C12-C13 178°; O11-C12-O14-H24 52°; hydrogen bond O14-H···O8 2.10 Å,3.7
3,C1-N2-C3-C4 14°; O5-C6-N7-O8 -9°; C6-C10-O11-C12 99°; C10-O11-C12-C13 -157°; O11-C12-O14-H24 -61°,6.4
4,C1-N2-C3-C4 -17°; O5-C6-N7-O8 5°; C6-C10-O11-C12 -110°; C10-O11-C12-C13 46°; O11-C12-O14-H24 73°,11.4
5,C1-N2-C3-C4 3°; O5-C6-N7-O8 -3°; C6-C10-O11-C12 -163°; C10-O11-C12-C13 171°; O11-C12-O14-H24 -82°,13.0

C[C@H]([C@@H]1CCCNC1)N1CC[C@H]2CCCC[C@H]21

conformer,shape,ΔE (kJ/mol)
1,C1-C2-C3-C4 64°; C1-C2-N9-C10 -179°; C2 on C3 equatorial; C11 on C12 axial; N9 on C17 equatorial,0.0
2,C1-C2-C3-C4 177°; C1-C2-N9-C10 -65°; C2 on C3 equatorial; C11 on C12 axial; N9 on C17 equatorial,8.3
3,C1-C2-C3-C4 -79°; C1-C2-N9-C10 -176°; C2 on C3 equatorial; C11 on C12 axial; N9 on C17 equatorial,9.0
4,C1-C2-C3-C4 -67°; C1-C2-N9-C10 43°; C2 on C3 equatorial; C11 on C12 axial; N9 on C17 equatorial,12.9
5,C1-C2-C3-C4 54°; C1-C2-N9-C10 29°,15.6